# Bond dissociation enthalpies of O=CC=CC(O)B(O)O (computed, isolated molecules, 298.15 K, ±0.5 kcal/mol)

bond: radicals formed | bond dissociation enthalpy (kcal/mol)
C-H: O=CC=C[C](O)B(O)O + hydrogen atom, [H] | 72.3
C-B: O=CC=C[CH]O + O[B]O | 72.6
C-O: O=CC=C[CH]B(O)O + hydroxyl radical, [OH] | 75.5
C-H: O=[C]C=CC(O)B(O)O + hydrogen atom, [H] | 90.1
C-C: [CH]=CC=O + O[CH]B(O)O | 90.3
C-C: formyl radical, [CH]=O + [CH]=CC(O)B(O)O | 99.1
O-H: [O]C(C=CC=O)B(O)O + hydrogen atom, [H] | 102.3
C-H: O=CC=[C]C(O)B(O)O + hydrogen atom, [H] | 109.2
C-H: O=C[C]=CC(O)B(O)O + hydrogen atom, [H] | 109.3
O-H: [O]B(O)C(O)C=CC=O + hydrogen atom, [H] | 118.9
B-O: O=CC=CC(O)[B]O + hydroxyl radical, [OH] | 152.8